# Bond dissociation enthalpy by substituent, calculated (gas phase, 298.15 K, machine-learned potential, ±2 kJ/mol)

substituent: molecule, product, bond dissociation enthalpy (kJ/mol)
- acetyl: C=CC(OC(=O)CCC)C(C)=O, C=CC([O])C(C)=O + CCC[C]=O, 414
- methoxymethyl: C=CC(COC)OC(=O)CCC, C=CC([O])COC + CCC[C]=O, 415
- hydroxymethyl: C=CC(CO)OC(=O)CCC, C=CC([O])CO + CCC[C]=O, 417
- H: C=CCOC(=O)CCC, C=CC[O] + CCC[C]=O, 419
- cyclobutyl: C=CC(OC(=O)CCC)C1CCC1, C=CC([O])C1CCC1 + CCC[C]=O, 419
- ethyl: C=CC(CC)OC(=O)CCC, C=CC([O])CC + CCC[C]=O, 421
- trifluoromethyl: C=CC(OC(=O)CCC)C(F)(F)F, C=CC([O])C(F)(F)F + CCC[C]=O, 425

- tert-butyl: tert-butylcyclohexane (CC(C)(C)C1CCCCC1), CC(C)(C)C1[CH]CCCC1 + [H], 411
- chloro: chlorocyclohexane (ClC1CCCCC1), ClC1[CH]CCCC1 + [H], 412
- isopropyl: isopropylcyclohexane (CC(C)C1CCCCC1), CC(C)C1[CH]CCCC1 + [H], 412
- phenyl: phenylcyclohexane (c1ccc(C2CCCCC2)cc1), [CH]1CCCCC1c1ccccc1 + [H], 414
- aminomethyl: aminomethylcyclohexane (NCC1CCCCC1), NCC1[CH]CCCC1 + [H], 414
- vinyl: vinylcyclohexane (C=CC1CCCCC1), C=CC1[CH]CCCC1 + [H], 416
- acetamido: acetamidocyclohexane (CC(=O)NC1CCCCC1), CC(=O)NC1[CH]CCCC1 + [H], 416
- methoxycarbonyl: methoxycarbonylcyclohexane (COC(=O)C1CCCCC1), COC(=O)C1[CH]CCCC1 + [H], 417
- nitro: nitrocyclohexane (O=[N+]([O-])C1CCCCC1), O=[N+]([O-])C1[CH]CCCC1 + [H], 417
- amino: aminocyclohexane (NC1CCCCC1), NC1[CH]CCCC1 + [H], 418
- ethynyl: ethynylcyclohexane (C#CC1CCCCC1), C#CC1[CH]CCCC1 + [H], 419
- cyano: cyanocyclohexane (N#CC1CCCCC1), N#CC1[CH]CCCC1 + [H], 420

- methylthio: CSc1cccc(CCS)c1, [CH2]c1cccc(SC)c1 + [CH2]S, 299
- methoxy: COc1cccc(CCS)c1, [CH2]c1cccc(OC)c1 + [CH2]S, 302
- trifluoromethyl: FC(F)(F)c1cccc(CCS)c1, [CH2]c1cccc(C(F)(F)F)c1 + [CH2]S, 302
- bromo: SCCc1cccc(Br)c1, [CH2]S + [CH2]c1cccc(Br)c1, 302
- vinyl: C=Cc1cccc(CCS)c1, [CH2]c1cccc(C=C)c1 + [CH2]S, 302
- formyl: O=Cc1cccc(CCS)c1, [CH2]c1cccc(C=O)c1 + [CH2]S, 302
- nitro: O=[N+]([O-])c1cccc(CCS)c1, [CH2]c1cccc([N+](=O)[O-])c1 + [CH2]S, 302
- amino: Nc1cccc(CCS)c1, [CH2]c1cccc(N)c1 + [CH2]S, 303
- carboxy: O=C(O)c1cccc(CCS)c1, [CH2]c1cccc(C(=O)O)c1 + [CH2]S, 303
- methoxycarbonyl: COC(=O)c1cccc(CCS)c1, [CH2]c1cccc(C(=O)OC)c1 + [CH2]S, 303
- carbamoyl: NC(=O)c1cccc(CCS)c1, [CH2]c1cccc(C(N)=O)c1 + [CH2]S, 303
- acetamido: CC(=O)Nc1cccc(CCS)c1, [CH2]c1cccc(NC(C)=O)c1 + [CH2]S, 303